Computed conformers of C[Si](C)(C)C(=O)C(=O)CCl (isolated molecules, atoms numbered as in the SMILES, hydrogens last, from a machine-learned potential, ±0.004 eV):

{"conformer": "1", "shape": "C1-Si2-C5-O6 0°; Si2-C5-C7-O8 0°; C5-C7-C9-Cl10 -179°", "energy_above_the_lowest_ev": 0.000}
{"conformer": "2", "shape": "C1-Si2-C5-O6 135°; Si2-C5-C7-O8 -23°; C5-C7-C9-Cl10 -72°", "energy_above_the_lowest_ev": 0.002}
{"conformer": "3", "shape": "C1-Si2-C5-O6 -81°; Si2-C5-C7-O8 42°; C5-C7-C9-Cl10 66°", "energy_above_the_lowest_ev": 0.054}